Enthalpies of homolysis, computed (gas phase, 298.15 K, machine-learned potential, ±0.6 kcal/mol):

COc1cccc2ccc(OC(C)=O)cc12:

bond	radicals formed	enthalpy of homolysis (kcal/mol)
C-O	[CH3] + CC(=O)Oc1ccc2cccc([O])c2c1	59.3
C-O	COc1cccc2ccc([O])cc12 + C[C]=O	73.0
C-C	COc1cccc2ccc(O[C]=O)cc12 + [CH3]	92.8
C-H	[CH2]Oc1cccc2ccc(OC(C)=O)cc12 + [H]	98.0
C-H	[CH2]C(=O)Oc1ccc2cccc(OC)c2c1 + [H]	98.5
C-O	COc1cccc2cc[c]cc12 + CC([O])=O	100.2
C-O	C[O] + CC(=O)Oc1ccc2ccc[c]c2c1	102.8
C-H	COc1c[c]cc2ccc(OC(C)=O)cc12 + [H]	112.6
C-H	COc1[c]ccc2ccc(OC(C)=O)cc12 + [H]	112.9
C-H	COc1cccc2[c]cc(OC(C)=O)cc12 + [H]	113.4
C-H	COc1cc[c]c2ccc(OC(C)=O)cc12 + [H]	114.0
C-H	COc1cccc2c[c]c(OC(C)=O)cc12 + [H]	114.1
C-H	COc1cccc2ccc(OC(C)=O)[c]c12 + [H]	116.0

COc1cccc2ccc(SC)cc12:

bond	radicals formed	enthalpy of homolysis (kcal/mol)
C-O	[CH3] + CSc1ccc2cccc([O])c2c1	58.5
C-S	COc1cccc2ccc([S])cc12 + [CH3]	66.7
C-S	COc1cccc2cc[c]cc12 + C[S]	87.3
C-H	[CH2]Sc1ccc2cccc(OC)c2c1 + [H]	94.2
C-H	[CH2]Oc1cccc2ccc(SC)cc12 + [H]	97.8
C-O	C[O] + CSc1ccc2ccc[c]c2c1	102.7
C-H	COc1c[c]cc2ccc(SC)cc12 + [H]	112.6
C-H	COc1[c]ccc2ccc(SC)cc12 + [H]	112.7
C-H	COc1cccc2[c]cc(SC)cc12 + [H]	113.1
C-H	COc1cccc2c[c]c(SC)cc12 + [H]	113.3
C-H	COc1cccc2ccc(SC)[c]c12 + [H]	113.3
C-H	COc1cc[c]c2ccc(SC)cc12 + [H]	113.9

CS(=O)(=O)c1ccc2cccc(Br)c2c1:

bond	radicals formed	enthalpy of homolysis (kcal/mol)
C-S	[CH3] + O=[S](=O)c1ccc2cccc(Br)c2c1	71.9
C-Br	CS(=O)(=O)c1ccc2ccc[c]c2c1 + [Br]	82.1
C-S	C[S](=O)=O + Brc1cccc2cc[c]cc12	82.8
C-H	[CH2]S(=O)(=O)c1ccc2cccc(Br)c2c1 + [H]	104.3
C-H	CS(=O)(=O)c1ccc2c[c]cc(Br)c2c1 + [H]	113.1
C-H	CS(=O)(=O)c1c[c]c2cccc(Br)c2c1 + [H]	113.5
C-H	CS(=O)(=O)c1ccc2[c]ccc(Br)c2c1 + [H]	113.9
C-H	CS(=O)(=O)c1ccc2cc[c]c(Br)c2c1 + [H]	114.1
C-H	CS(=O)(=O)c1[c]cc2cccc(Br)c2c1 + [H]	114.7
C-H	CS(=O)(=O)c1[c]c2c(Br)cccc2cc1 + [H]	114.9

CS(=O)(=O)c1ccc2cccc(C#N)c2c1:

bond	radicals formed	enthalpy of homolysis (kcal/mol)
C-S	[CH3] + N#Cc1cccc2ccc([S](=O)=O)cc12	72.1
C-S	C[S](=O)=O + N#Cc1cccc2cc[c]cc12	81.9
C-H	[CH2]S(=O)(=O)c1ccc2cccc(C#N)c2c1 + [H]	104.3
C-H	CS(=O)(=O)c1ccc2[c]ccc(C#N)c2c1 + [H]	113.7
C-H	CS(=O)(=O)c1ccc2c[c]cc(C#N)c2c1 + [H]	113.7
C-H	CS(=O)(=O)c1c[c]c2cccc(C#N)c2c1 + [H]	113.8
C-H	CS(=O)(=O)c1ccc2cc[c]c(C#N)c2c1 + [H]	114.8
C-H	CS(=O)(=O)c1[c]cc2cccc(C#N)c2c1 + [H]	114.8
C-H	CS(=O)(=O)c1[c]c2c(C#N)cccc2cc1 + [H]	115.5
C-C	CS(=O)(=O)c1ccc2ccc[c]c2c1 + [C]#N	133.3

CS(=O)(=O)c1ccc2cccc(C(F)(F)F)c2c1:

bond	radicals formed	enthalpy of homolysis (kcal/mol)
C-S	[CH3] + O=[S](=O)c1ccc2cccc(C(F)(F)F)c2c1	72.0
C-S	C[S](=O)=O + FC(F)(F)c1cccc2cc[c]cc12	82.4
C-H	[CH2]S(=O)(=O)c1ccc2cccc(C(F)(F)F)c2c1 + [H]	104.3
C-C	CS(=O)(=O)c1ccc2ccc[c]c2c1 + F[C](F)F	109.1
C-H	CS(=O)(=O)c1c[c]c2cccc(C(F)(F)F)c2c1 + [H]	113.6
C-H	CS(=O)(=O)c1ccc2c[c]cc(C(F)(F)F)c2c1 + [H]	113.6
C-H	CS(=O)(=O)c1ccc2[c]ccc(C(F)(F)F)c2c1 + [H]	113.6
C-H	CS(=O)(=O)c1ccc2cc[c]c(C(F)(F)F)c2c1 + [H]	114.2
C-H	CS(=O)(=O)c1[c]c2c(C(F)(F)F)cccc2cc1 + [H]	114.5
C-H	CS(=O)(=O)c1[c]cc2cccc(C(F)(F)F)c2c1 + [H]	114.8
C-F	CS(=O)(=O)c1ccc2cccc([C](F)F)c2c1 + [F]	117.4

CS(=O)(=O)c1ccc2cccc(C3CC3)c2c1:

bond	radicals formed	enthalpy of homolysis (kcal/mol)
C-S	[CH3] + O=[S](=O)c1ccc2cccc(C3CC3)c2c1	71.6
C-S	C[S](=O)=O + [c]1ccc2cccc(C3CC3)c2c1	83.8
C-H	CS(=O)(=O)c1ccc2cccc([C]3CC3)c2c1 + [H]	95.1
C-H	[CH2]S(=O)(=O)c1ccc2cccc(C3CC3)c2c1 + [H]	104.2
C-H	CS(=O)(=O)c1ccc2cccc(C3[CH]C3)c2c1 + [H]	108.7
C-H	CS(=O)(=O)c1ccc2c[c]cc(C3CC3)c2c1 + [H]	112.7
C-H	CS(=O)(=O)c1ccc2cc[c]c(C3CC3)c2c1 + [H]	112.8
C-H	CS(=O)(=O)c1c[c]c2cccc(C3CC3)c2c1 + [H]	113.3
C-C	CS(=O)(=O)c1ccc2ccc[c]c2c1 + [CH]1CC1	113.4
C-H	CS(=O)(=O)c1ccc2[c]ccc(C3CC3)c2c1 + [H]	113.5
C-H	CS(=O)(=O)c1[c]c2c(C3CC3)cccc2cc1 + [H]	114.4
C-H	CS(=O)(=O)c1[c]cc2cccc(C3CC3)c2c1 + [H]	114.4

CS(=O)(=O)c1ccc2cccc(C=O)c2c1:

bond	radicals formed	enthalpy of homolysis (kcal/mol)
C-S	[CH3] + O=Cc1cccc2ccc([S](=O)=O)cc12	71.8
C-S	C[S](=O)=O + O=Cc1cccc2cc[c]cc12	82.0
C-H	CS(=O)(=O)c1ccc2cccc([C]=O)c2c1 + [H]	90.5
C-C	CS(=O)(=O)c1ccc2ccc[c]c2c1 + [CH]=O	97.6
C-H	[CH2]S(=O)(=O)c1ccc2cccc(C=O)c2c1 + [H]	104.3
C-H	CS(=O)(=O)c1[c]c2c(C=O)cccc2cc1 + [H]	112.9
C-H	CS(=O)(=O)c1ccc2[c]ccc(C=O)c2c1 + [H]	113.4
C-H	CS(=O)(=O)c1c[c]c2cccc(C=O)c2c1 + [H]	113.4
C-H	CS(=O)(=O)c1ccc2c[c]cc(C=O)c2c1 + [H]	113.4
C-H	CS(=O)(=O)c1ccc2cc[c]c(C=O)c2c1 + [H]	113.5
C-H	CS(=O)(=O)c1[c]cc2cccc(C=O)c2c1 + [H]	114.7

CS(=O)(=O)c1ccc2cccc(CN)c2c1:

bond	radicals formed	enthalpy of homolysis (kcal/mol)
C-S	[CH3] + NCc1cccc2ccc([S](=O)=O)cc12	71.7
C-N	[CH2]c1cccc2ccc(S(C)(=O)=O)cc12 + [NH2]	72.4
C-H	CS(=O)(=O)c1ccc2cccc([CH]N)c2c1 + [H]	79.0
C-S	C[S](=O)=O + NCc1cccc2cc[c]cc12	84.0
C-C	CS(=O)(=O)c1ccc2ccc[c]c2c1 + [CH2]N	96.3
N-H	CS(=O)(=O)c1ccc2cccc(C[NH])c2c1 + [H]	101.0
C-H	[CH2]S(=O)(=O)c1ccc2cccc(CN)c2c1 + [H]	104.2
C-H	CS(=O)(=O)c1ccc2cc[c]c(CN)c2c1 + [H]	112.8
C-H	CS(=O)(=O)c1ccc2c[c]cc(CN)c2c1 + [H]	112.9
C-H	CS(=O)(=O)c1c[c]c2cccc(CN)c2c1 + [H]	113.3
C-H	CS(=O)(=O)c1[c]c2c(CN)cccc2cc1 + [H]	113.4
C-H	CS(=O)(=O)c1ccc2[c]ccc(CN)c2c1 + [H]	113.4
C-H	CS(=O)(=O)c1[c]cc2cccc(CN)c2c1 + [H]	114.6